**Calculated isomers (isolated molecules, 298.15 K, machine-learned potential, ±0.01 eV)**

C8H8O2:

isomer	ΔH relative to the lowest isomer listed (eV)
C#C/C(=C\C=C)C(=O)OC	0.000
C#C/C(=C/C=C)C(=O)OC	0.115

C13H23N:

isomer	ΔH relative to the lowest isomer listed (eV)
C1CC[C@@]23CCC[C@@H]2NCCC[C@@H]3C1	0.000
C1CC[C@@]23CCC[C@H]2NCCC[C@H]3C1	0.004
C1CC[C@@]23CCC[C@@H]2NCCC[C@H]3C1	0.050
C1CC[C@@]23CCC[C@H]2NCCC[C@@H]3C1	0.327

C6H11BClN5O9S2:

isomer	ΔH relative to the lowest isomer listed (eV)
NS(=O)(=O)[C@@](O[C@@H](O)B(O)O)(S[C@H](Cl)COc1nn[nH]n1)C(=O)O	0.000
NS(=O)(=O)[C@@](O[C@@H](O)B(O)O)(S[C@@H](Cl)COc1nn[nH]n1)C(=O)O	0.025
NS(=O)(=O)[C@@](O[C@H](O)B(O)O)(S[C@@H](Cl)COc1nn[nH]n1)C(=O)O	0.135
NS(=O)(=O)[C@@](O[C@H](O)B(O)O)(S[C@H](Cl)COc1nn[nH]n1)C(=O)O	0.227